Calculated positions (Å), relaxed molecules. Atoms in the order of the SMILES, hydrogens last

## CC(=O)Oc1cccc(OC(F)(F)F)c1

Bonds of each atom but hydrogen, with their lengths:
C1: C2 1.49, H16 1.09, H17 1.09, H18 1.08
C2: C1 1.49, O3 1.20, O4 1.37
O3: C2 1.20
O4: C2 1.37, C5 1.39
C5: O4 1.39, C6 1.38, C15 1.37
C6: C5 1.38, C7 1.39, H19 1.08
C7: C6 1.39, C8 1.40, H20 1.08
C8: C7 1.40, C9 1.38, H21 1.07
C9: C8 1.38, O10 1.39, C15 1.39
O10: C9 1.39, C11 1.35
C11: O10 1.35, F12 1.33, F13 1.34, F14 1.32
F12: C11 1.33
F13: C11 1.34
F14: C11 1.32
C15: C5 1.37, C9 1.39, H22 1.08

Double bond: C2=O3
Aromatic bonds: C5:C6, C5:C15, C6:C7, C7:C8, C8:C9, C9:C15

Angles: C1–C2–O3 127°, C1–C2–O4 110°, O3–C2–O4 123°, C2–O4–C5 118°, O4–C5–C6 121°, O4–C5–C15 117°, C6–C5–C15 122°, C5–C6–C7 119°, C6–C7–C8 121°, C7–C8–C9 118°, C8–C9–O10 125°, C8–C9–C15 122°, O10–C9–C15 113°, C9–O10–C11 120°, O10–C11–F12 113°, O10–C11–F13 113°, O10–C11–F14 108°, F12–C11–F13 107°, F12–C11–F14 108°, F13–C11–F14 108°, C5–C15–C9 119°

atom x y z
C1 0.62 -4.01 -1.44
C2 -0.13 -2.77 -1.09
O3 -1.32 -2.65 -0.99
O4 0.75 -1.74 -0.89
C5 0.22 -0.49 -0.58
C6 -0.61 0.18 -1.46
C7 -1.05 1.45 -1.12
C8 -0.66 2.06 0.08
C9 0.17 1.35 0.93
O10 0.64 1.81 2.15
C11 0.27 3.02 2.61
F12 -1.05 3.13 2.77
F13 0.65 4.02 1.81
F14 0.84 3.19 3.79
C15 0.62 0.07 0.61
H16 1.07 -3.89 -2.43
H17 -0.07 -4.85 -1.46
H18 1.42 -4.18 -0.73
H19 -0.92 -0.28 -2.39
H20 -1.70 1.99 -1.79
H21 -1.02 3.04 0.32
H22 1.27 -0.46 1.29

## CC(=O)CC(=O)CF

Bonds of each atom but hydrogen, with their lengths:
C1: C2 1.50, H9 1.09, H10 1.09, H11 1.08
C2: C1 1.50, O3 1.21, C4 1.52
O3: C2 1.21
C4: C2 1.52, C5 1.50, H12 1.09, H13 1.09
C5: C4 1.50, O6 1.20, C7 1.52
O6: C5 1.20
C7: C5 1.52, F8 1.38, H14 1.09, H15 1.09
F8: C7 1.38

Double bonds: C2=O3, C5=O6

Angles: C1–C2–O3 123°, C1–C2–C4 117°, O3–C2–C4 120°, C2–C4–C5 111°, C4–C5–O6 124°, C4–C5–C7 117°, O6–C5–C7 119°, C5–C7–F8 111°

atom x y z
C1 0.36 0.78 2.16
C2 -0.09 0.75 0.73
O3 -1.14 1.22 0.36
C4 0.85 0.09 -0.27
C5 0.16 -0.16 -1.58
O6 0.48 0.37 -2.61
C7 -1.03 -1.11 -1.57
F8 -1.08 -1.82 -0.39
H9 0.34 -0.23 2.56
H10 1.39 1.13 2.23
H11 -0.29 1.42 2.74
H12 1.21 -0.85 0.16
H13 1.71 0.74 -0.44
H14 -1.94 -0.52 -1.67
H15 -0.94 -1.81 -2.40

## Nc1ccc(/C=C\C=O)cc1

Bonds of each atom but hydrogen, with their lengths:
N1: C2 1.39, H12 1.01, H13 1.01
C2: N1 1.39, C3 1.40, C11 1.39
C3: C2 1.40, C4 1.38, H14 1.08
C4: C3 1.38, C5 1.41, H15 1.08
C5: C4 1.41, C6 1.45, C10 1.40
C6: C5 1.45, C7 1.36, H16 1.09
C7: C6 1.36, C8 1.46, H17 1.09
C8: C7 1.46, O9 1.22, H18 1.11
O9: C8 1.22
C10: C5 1.40, C11 1.39, H19 1.08
C11: C2 1.39, C10 1.39, H20 1.08

Double bonds: C6=C7, C8=O9
Aromatic bonds: C2:C3, C2:C11, C3:C4, C4:C5, C5:C10, C10:C11

Angles: N1–C2–C3 121°, N1–C2–C11 121°, C3–C2–C11 119°, C2–C3–C4 121°, C3–C4–C5 121°, C4–C5–C6 126°, C4–C5–C10 118°, C6–C5–C10 116°, C5–C6–C7 135°, C6–C7–C8 132°, C7–C8–O9 128°, C5–C10–C11 122°, C2–C11–C10 120°

atom x y z
N1 -3.17 -1.39 -1.28
C2 -1.96 -0.81 -0.93
C3 -1.46 -0.93 0.37
C4 -0.24 -0.39 0.72
C5 0.54 0.30 -0.23
C6 1.83 0.92 0.01
C7 2.64 1.07 1.09
C8 2.52 0.63 2.48
O9 1.63 -0.03 2.99
C10 0.03 0.41 -1.53
C11 -1.20 -0.13 -1.88
H12 -3.81 -1.55 -0.52
H13 -3.63 -1.00 -2.09
H14 -2.04 -1.46 1.11
H15 0.13 -0.50 1.73
H16 2.23 1.38 -0.89
H17 3.56 1.62 0.91
H18 3.37 0.96 3.11
H19 0.61 0.93 -2.28
H20 -1.56 -0.03 -2.89

## C=C(CO)C1CC1

Bonds of each atom but hydrogen, with their lengths:
C1: C2 1.33, H8 1.08, H9 1.08
C2: C1 1.33, C3 1.51, C5 1.49
C3: C2 1.51, O4 1.42, H10 1.09, H11 1.09
O4: C3 1.42, H12 0.96
C5: C2 1.49, C6 1.49, C7 1.51, H13 1.07
C6: C5 1.49, C7 1.51, H14 1.08, H15 1.09
C7: C5 1.51, C6 1.51, H16 1.08, H17 1.08

Double bond: C1=C2

Angles: C1–C2–C3 120°, C1–C2–C5 125°, C3–C2–C5 115°, C2–C3–O4 112°, C2–C5–C6 122°, C2–C5–C7 119°, C6–C5–C7 60°, C5–C6–C7 60°, C5–C7–C6 59°

atom x y z
C1 0.83 -0.27 1.58
C2 -0.01 0.19 0.65
C3 -0.80 1.45 0.89
O4 -2.20 1.21 0.88
C5 -0.25 -0.46 -0.67
C6 0.65 -1.52 -1.21
C7 0.68 -0.14 -1.81
H8 1.39 -1.18 1.44
H9 0.98 0.27 2.50
H10 -0.62 2.16 0.08
H11 -0.49 1.92 1.82
H12 -2.38 0.57 1.57
H13 -1.29 -0.53 -0.93
H14 0.20 -2.32 -1.78
H15 1.51 -1.82 -0.62
H16 0.25 0.00 -2.79
H17 1.54 0.47 -1.59

## C=CO[C@@H](/C=C/C(C)=O)[N+](=O)[O-]

Bonds of each atom but hydrogen, with their lengths:
C1: C2 1.33, H13 1.08, H14 1.08
C2: C1 1.33, O3 1.38, H15 1.08
O3: C2 1.38, C4 1.38
C4: O3 1.38, C5 1.49, N10 1.54, H16 1.09
C5: C4 1.49, C6 1.33, H17 1.09
C6: C5 1.33, C7 1.48, H18 1.09
C7: C6 1.48, C8 1.51, O9 1.21
C8: C7 1.51, H19 1.10, H20 1.08, H21 1.09
O9: C7 1.21
N10: C4 1.54, O11 1.22, O12 1.21
O11: N10 1.22
O12: N10 1.21

Double bonds: C1=C2, C5=C6, C7=O9, N10=O11

Angles: C1–C2–O3 127°, C2–O3–C4 117°, O3–C4–C5 109°, O3–C4–N10 110°, C5–C4–N10 107°, C4–C5–C6 122°, C5–C6–C7 124°, C6–C7–C8 119°, C6–C7–O9 119°, C8–C7–O9 122°, C4–N10–O11 117°, C4–N10–O12 116°, O11–N10–O12 127°

atom x y z
C1 1.36 -0.18 -3.39
C2 1.65 0.74 -2.48
O3 1.09 0.87 -1.23
C4 0.19 -0.10 -0.85
C5 -0.14 0.09 0.59
C6 -0.15 -0.92 1.46
C7 -0.48 -0.78 2.90
C8 -0.91 0.57 3.43
O9 -0.40 -1.75 3.62
N10 -1.12 0.05 -1.64
O11 -1.49 1.18 -1.90
O12 -1.70 -0.98 -1.90
H13 0.63 -0.96 -3.26
H14 1.90 -0.14 -4.33
H15 2.37 1.53 -2.63
H16 0.52 -1.11 -1.08
H17 -0.39 1.11 0.87
H18 0.11 -1.93 1.15
H19 -0.13 1.32 3.24
H20 -1.09 0.49 4.49
H21 -1.81 0.90 2.92

## N#CC/C(Cc1ccccc1)=N\O

Bonds of each atom but hydrogen, with their lengths:
N1: C2 1.15
C2: N1 1.15, C3 1.46
C3: C2 1.46, C4 1.52, H14 1.09, H15 1.09
C4: C3 1.52, C5 1.50, N12 1.27
C5: C4 1.50, C6 1.51, H16 1.09, H17 1.09
C6: C5 1.51, C7 1.40, C11 1.39
C7: C6 1.40, C8 1.39, H18 1.08
C8: C7 1.39, C9 1.39, H19 1.07
C9: C8 1.39, C10 1.38, H20 1.08
C10: C9 1.38, C11 1.39, H21 1.08
C11: C6 1.39, C10 1.39, H22 1.09
N12: C4 1.27, O13 1.40
O13: N12 1.40, H23 0.96

Double bond: C4=N12
Triple bond: N1#C2
Aromatic bonds: C6:C7, C6:C11, C7:C8, C8:C9, C9:C10, C10:C11

Angles: N1–C2–C3 179°, C2–C3–C4 112°, C3–C4–C5 120°, C3–C4–N12 122°, C5–C4–N12 117°, C4–C5–C6 111°, C5–C6–C7 121°, C5–C6–C11 120°, C7–C6–C11 119°, C6–C7–C8 121°, C7–C8–C9 120°, C8–C9–C10 120°, C9–C10–C11 120°, C6–C11–C10 121°, C4–N12–O13 112°

atom x y z
N1 2.85 -1.72 0.96
C2 1.85 -1.92 0.42
C3 0.57 -2.18 -0.24
C4 -0.60 -1.64 0.56
C5 -0.44 -0.39 1.37
C6 -0.13 0.79 0.48
C7 1.11 1.43 0.53
C8 1.38 2.51 -0.30
C9 0.41 2.96 -1.19
C10 -0.82 2.33 -1.25
C11 -1.09 1.25 -0.42
N12 -1.76 -2.16 0.51
O13 -1.80 -3.28 -0.33
H14 0.58 -1.70 -1.22
H15 0.45 -3.25 -0.39
H16 0.36 -0.53 2.10
H17 -1.37 -0.23 1.92
H18 1.86 1.07 1.22
H19 2.34 2.99 -0.25
H20 0.63 3.80 -1.84
H21 -1.58 2.68 -1.94
H22 -2.06 0.76 -0.46
H23 -2.71 -3.58 -0.24

## CC(=O)[C@@H]1C[C@H]1c1ccccc1

Bonds of each atom but hydrogen, with their lengths:
C1: C2 1.51, H13 1.09, H14 1.09, H15 1.09
C2: C1 1.51, O3 1.21, C4 1.48
O3: C2 1.21
C4: C2 1.48, C5 1.51, C6 1.53, H16 1.08
C5: C4 1.51, C6 1.50, H17 1.08, H18 1.08
C6: C4 1.53, C5 1.50, C7 1.48, H19 1.08
C7: C6 1.48, C8 1.40, C12 1.40
C8: C7 1.40, C9 1.39, H20 1.09
C9: C8 1.39, C10 1.39, H21 1.08
C10: C9 1.39, C11 1.39, H22 1.08
C11: C10 1.39, C12 1.38, H23 1.09
C12: C7 1.40, C11 1.38, H24 1.09

Double bond: C2=O3
Aromatic bonds: C7:C8, C7:C12, C8:C9, C9:C10, C10:C11, C11:C12

Angles: C1–C2–O3 122°, C1–C2–C4 116°, O3–C2–C4 122°, C2–C4–C5 117°, C2–C4–C6 116°, C5–C4–C6 59°, C4–C5–C6 61°, C4–C6–C5 60°, C4–C6–C7 119°, C5–C6–C7 122°, C6–C7–C8 119°, C6–C7–C12 123°, C8–C7–C12 118°, C7–C8–C9 121°, C8–C9–C10 120°, C9–C10–C11 119°, C10–C11–C12 120°, C7–C12–C11 121°

atom x y z
C1 -0.93 3.49 -1.10
C2 0.06 2.41 -1.46
O3 0.53 2.31 -2.57
C4 0.42 1.47 -0.37
C5 1.81 0.87 -0.42
C6 0.64 0.01 -0.78
C7 0.16 -1.07 0.11
C8 -0.44 -2.20 -0.45
C9 -0.90 -3.24 0.35
C10 -0.78 -3.16 1.73
C11 -0.18 -2.04 2.30
C12 0.28 -1.01 1.50
H13 -1.11 4.13 -1.96
H14 -1.86 3.04 -0.76
H15 -0.54 4.08 -0.27
H16 -0.03 1.63 0.60
H17 2.43 1.21 -1.23
H18 2.29 0.68 0.53
H19 0.50 -0.16 -1.84
H20 -0.54 -2.26 -1.53
H21 -1.36 -4.10 -0.11
H22 -1.13 -3.97 2.36
H23 -0.07 -1.98 3.38
H24 0.75 -0.15 1.97

## O=C(/C=C\[C@@H](O)Oc1ccccc1)[N+](=O)[O-]

Bonds of each atom but hydrogen, with their lengths:
O1: C2 1.18
C2: O1 1.18, C3 1.48, N14 1.57
C3: C2 1.48, C4 1.32, H17 1.09
C4: C3 1.32, C5 1.50, H18 1.08
C5: C4 1.50, O6 1.39, O7 1.41, H19 1.09
O6: C5 1.39, H20 0.96
O7: C5 1.41, C8 1.38
C8: O7 1.38, C9 1.40, C13 1.39
C9: C8 1.40, C10 1.39, H21 1.08
C10: C9 1.39, C11 1.39, H22 1.08
C11: C10 1.39, C12 1.39, H23 1.08
C12: C11 1.39, C13 1.39, H24 1.08
C13: C8 1.39, C12 1.39, H25 1.08
N14: C2 1.57, O15 1.21, O16 1.22
O15: N14 1.21
O16: N14 1.22

Double bonds: O1=C2, C3=C4, N14=O15
Aromatic bonds: C8:C9, C8:C13, C9:C10, C10:C11, C11:C12, C12:C13

Angles: O1–C2–C3 127°, O1–C2–N14 117°, C3–C2–N14 116°, C2–C3–C4 126°, C3–C4–C5 126°, C4–C5–O6 112°, C4–C5–O7 107°, O6–C5–O7 113°, C5–O7–C8 118°, O7–C8–C9 115°, O7–C8–C13 124°, C9–C8–C13 121°, C8–C9–C10 119°, C9–C10–C11 120°, C10–C11–C12 120°, C11–C12–C13 121°, C8–C13–C12 119°, C2–N14–O15 116°, C2–N14–O16 117°, O15–N14–O16 127°

atom x y z
O1 -1.06 -3.36 -0.40
C2 -1.54 -2.35 -0.01
C3 -1.99 -2.05 1.37
C4 -1.62 -1.01 2.10
C5 -0.67 0.07 1.67
O6 0.09 0.55 2.73
O7 0.12 -0.47 0.64
C8 0.80 0.41 -0.18
C9 1.38 -0.17 -1.31
C10 2.07 0.63 -2.21
C11 2.19 2.00 -1.98
C12 1.62 2.56 -0.84
C13 0.93 1.77 0.07
N14 -1.85 -1.25 -1.08
O15 -1.39 -1.44 -2.18
O16 -2.55 -0.32 -0.72
H17 -2.64 -2.82 1.78
H18 -2.00 -0.91 3.11
H19 -1.23 0.93 1.29
H20 0.62 -0.18 3.07
H21 1.26 -1.23 -1.48
H22 2.51 0.19 -3.09
H23 2.72 2.63 -2.68
H24 1.72 3.62 -0.65
H25 0.52 2.20 0.97